**Electron affinities of radicals (computed, isolated molecules, 298.15 K, machine-learned potential, ±2 kJ/mol)**

radical: anion, electron affinity (kJ/mol)
- [O]P(=O)(O)Oc1cccc(CCO)c1: O=P([O-])(O)Oc1cccc(CCO)c1, 458.4